Conformers of CC(=O)OCC(=O)/C=C(/O)c1ccncc1 (calculated, isolated molecules, atoms numbered as in the SMILES, hydrogens last, ±0.004 eV)

conformer  shape                                                                                       relative energy (eV)
1          C1-C2-O4-C5 -173°; C2-O4-C5-C6 67°; O4-C5-C6-O7 10°; C5-C6-C8-C9 154°; C8-C9-O10-H23 169°   0.000
2          C1-C2-O4-C5 179°; C2-O4-C5-C6 -66°; O4-C5-C6-O7 157°; C5-C6-C8-C9 156°; C8-C9-O10-H23 170°  0.011
3          C1-C2-O4-C5 -174°; C2-O4-C5-C6 71°; O4-C5-C6-O7 10°; C5-C6-C8-C9 39°; C8-C9-O10-H23 5°      0.036